**Bond lengths and angles of C#C[C@H]1C=C(Cl)C1 (computed, gas phase, atoms numbered as in the SMILES, hydrogens last)**

{"bond": "C1#C2", "length_angstrom": 1.206}
{"bond": "C2-C3", "length_angstrom": 1.455}
{"bond": "C3-C4", "length_angstrom": 1.525}
{"bond": "C4=C5", "length_angstrom": 1.335}
{"bond": "C5-Cl6", "length_angstrom": 1.708}
{"bond": "C5-C7", "length_angstrom": 1.503}
{"bond": "C7-C3", "length_angstrom": 1.572}

{"angle": "C1-C2-C3", "value_degrees": 179.2}
{"angle": "C2-C3-C4", "value_degrees": 116.4}
{"angle": "C2-C3-C7", "value_degrees": 116.0}
{"angle": "C4-C3-C7", "value_degrees": 86.5}
{"angle": "C3-C4-C5", "value_degrees": 92.3}
{"angle": "C4-C5-Cl6", "value_degrees": 133.4}
{"angle": "C4-C5-C7", "value_degrees": 96.7}
{"angle": "Cl6-C5-C7", "value_degrees": 129.9}
{"angle": "C5-C7-C3", "value_degrees": 84.4}